Proton affinities of CNC1(N)CCCC1, calculated (gas phase, 298.15 K, ±0.5 kcal/mol)

{"ion_formed": "C[NH2+]C1(N)CCCC1", "atom": "N", "proton_affinity_kcal_per_mol": 232.2}
{"ion_formed": "CNC1([NH3+])CCCC1", "atom": "N", "proton_affinity_kcal_per_mol": 225.7}